**Bond dissociation enthalpies, computed (gas phase, 298.15 K, machine-learned potential, ±0.5 kcal/mol)**

CSC1CC(C(N)=O)CCC1=O:

{"bond": "C-S", "radicals_formed": "[CH3] + NC(=O)C1CCC(=O)C([S])C1", "bond_dissociation_enthalpy_kcal_per_mol": 75.5}
{"bond": "C-S", "radicals_formed": "C[S] + NC(=O)C1C[CH]C(=O)CC1", "bond_dissociation_enthalpy_kcal_per_mol": 67.6}
{"bond": "C-C", "radicals_formed": "CSC1C[CH]CCC1=O + N[C]=O", "bond_dissociation_enthalpy_kcal_per_mol": 86.6}
{"bond": "C-N", "radicals_formed": "CSC1CC([C]=O)CCC1=O + [NH2]", "bond_dissociation_enthalpy_kcal_per_mol": 99.2}
{"bond": "C-H", "radicals_formed": "[CH2]SC1CC(C(N)=O)CCC1=O + [H]", "bond_dissociation_enthalpy_kcal_per_mol": 94.6}
{"bond": "C-H", "radicals_formed": "CS[C]1CC(C(N)=O)CCC1=O + [H]", "bond_dissociation_enthalpy_kcal_per_mol": 83.8}
{"bond": "C-H", "radicals_formed": "CSC1[CH]C(C(N)=O)CCC1=O + [H]", "bond_dissociation_enthalpy_kcal_per_mol": 99.0}
{"bond": "C-H", "radicals_formed": "CSC1C[C](C(N)=O)CCC1=O + [H]", "bond_dissociation_enthalpy_kcal_per_mol": 92.5}
{"bond": "N-H", "radicals_formed": "CSC1CC(C([NH])=O)CCC1=O + [H]", "bond_dissociation_enthalpy_kcal_per_mol": 112.3}
{"bond": "C-H", "radicals_formed": "CSC1CC(C(N)=O)[CH]CC1=O + [H]", "bond_dissociation_enthalpy_kcal_per_mol": 99.6}
{"bond": "C-H", "radicals_formed": "CSC1CC(C(N)=O)C[CH]C1=O + [H]", "bond_dissociation_enthalpy_kcal_per_mol": 90.9}

CN(C)COC(=O)C(N)C(=O)O:

{"bond": "C-N", "radicals_formed": "[CH3] + C[N]COC(=O)C(N)C(=O)O", "bond_dissociation_enthalpy_kcal_per_mol": 83.3}
{"bond": "C-N", "radicals_formed": "C[N]C + [CH2]OC(=O)C(N)C(=O)O", "bond_dissociation_enthalpy_kcal_per_mol": 86.5}
{"bond": "C-O", "radicals_formed": "[CH2]N(C)C + NC(C([O])=O)C(=O)O", "bond_dissociation_enthalpy_kcal_per_mol": 89.3}
{"bond": "C-O", "radicals_formed": "CN(C)C[O] + NC([C]=O)C(=O)O", "bond_dissociation_enthalpy_kcal_per_mol": 102.3}
{"bond": "C-C", "radicals_formed": "CN(C)CO[C]=O + N[CH]C(=O)O", "bond_dissociation_enthalpy_kcal_per_mol": 71.3}
{"bond": "C-N", "radicals_formed": "CN(C)COC(=O)[CH]C(=O)O + [NH2]", "bond_dissociation_enthalpy_kcal_per_mol": 83.2}
{"bond": "C-C", "radicals_formed": "CN(C)COC(=O)[CH]N + O=[C]O", "bond_dissociation_enthalpy_kcal_per_mol": 73.6}
{"bond": "C-O", "radicals_formed": "CN(C)COC(=O)C(N)[C]=O + [OH]", "bond_dissociation_enthalpy_kcal_per_mol": 110.3}
{"bond": "C-H", "radicals_formed": "[CH2]N(C)COC(=O)C(N)C(=O)O + [H]", "bond_dissociation_enthalpy_kcal_per_mol": 95.0}
{"bond": "C-H", "radicals_formed": "CN(C)[CH]OC(=O)C(N)C(=O)O + [H]", "bond_dissociation_enthalpy_kcal_per_mol": 99.3}
{"bond": "C-H", "radicals_formed": "CN(C)COC(=O)[C](N)C(=O)O + [H]", "bond_dissociation_enthalpy_kcal_per_mol": 75.5}
{"bond": "N-H", "radicals_formed": "CN(C)COC(=O)C([NH])C(=O)O + [H]", "bond_dissociation_enthalpy_kcal_per_mol": 103.6}
{"bond": "O-H", "radicals_formed": "CN(C)COC(=O)C(N)C([O])=O + [H]", "bond_dissociation_enthalpy_kcal_per_mol": 112.4}

C#CCOCNC(C)=O:

{"bond": "C-C", "radicals_formed": "[C]#C + [CH2]OCNC(C)=O", "bond_dissociation_enthalpy_kcal_per_mol": 120.5}
{"bond": "C-O", "radicals_formed": "C#C[CH2] + CC(=O)NC[O]", "bond_dissociation_enthalpy_kcal_per_mol": 72.1}
{"bond": "C-O", "radicals_formed": "C#CC[O] + [CH2]NC(C)=O", "bond_dissociation_enthalpy_kcal_per_mol": 83.2}
{"bond": "C-N", "radicals_formed": "C#CCO[CH2] + CC([NH])=O", "bond_dissociation_enthalpy_kcal_per_mol": 96.0}
{"bond": "C-N", "radicals_formed": "C#CCOC[NH] + C[C]=O", "bond_dissociation_enthalpy_kcal_per_mol": 95.6}
{"bond": "C-C", "radicals_formed": "C#CCOCN[C]=O + [CH3]", "bond_dissociation_enthalpy_kcal_per_mol": 88.7}
{"bond": "C-H", "radicals_formed": "[C]#CCOCNC(C)=O + [H]", "bond_dissociation_enthalpy_kcal_per_mol": 133.5}
{"bond": "C-H", "radicals_formed": "C#C[CH]OCNC(C)=O + [H]", "bond_dissociation_enthalpy_kcal_per_mol": 84.7}
{"bond": "C-H", "radicals_formed": "C#CCO[CH]NC(C)=O + [H]", "bond_dissociation_enthalpy_kcal_per_mol": 95.3}
{"bond": "N-H", "radicals_formed": "C#CCOC[N]C(C)=O + [H]", "bond_dissociation_enthalpy_kcal_per_mol": 108.0}
{"bond": "C-H", "radicals_formed": "C#CCOCNC([CH2])=O + [H]", "bond_dissociation_enthalpy_kcal_per_mol": 98.4}

C=CCOCC(C)=O:

{"bond": "C-C", "radicals_formed": "[CH]=C + [CH2]OCC(C)=O", "bond_dissociation_enthalpy_kcal_per_mol": 97.4}
{"bond": "C-O", "radicals_formed": "[CH2]C=C + CC(=O)C[O]", "bond_dissociation_enthalpy_kcal_per_mol": 69.8}
{"bond": "C-O", "radicals_formed": "C=CC[O] + [CH2]C(C)=O", "bond_dissociation_enthalpy_kcal_per_mol": 78.9}
{"bond": "C-C", "radicals_formed": "[CH2]OCC=C + C[C]=O", "bond_dissociation_enthalpy_kcal_per_mol": 79.1}
{"bond": "C-C", "radicals_formed": "C=CCOC[C]=O + [CH3]", "bond_dissociation_enthalpy_kcal_per_mol": 84.4}
{"bond": "C-H", "radicals_formed": "[CH]=CCOCC(C)=O + [H]", "bond_dissociation_enthalpy_kcal_per_mol": 111.4}
{"bond": "C-H", "radicals_formed": "C=[C]COCC(C)=O + [H]", "bond_dissociation_enthalpy_kcal_per_mol": 109.4}
{"bond": "C-H", "radicals_formed": "C=C[CH]OCC(C)=O + [H]", "bond_dissociation_enthalpy_kcal_per_mol": 80.9}
{"bond": "C-H", "radicals_formed": "C=CCO[CH]C(C)=O + [H]", "bond_dissociation_enthalpy_kcal_per_mol": 84.2}
{"bond": "C-H", "radicals_formed": "[CH2]C(=O)COCC=C + [H]", "bond_dissociation_enthalpy_kcal_per_mol": 95.7}

CN(C)c1cnco1:

{"bond": "C-N", "radicals_formed": "[CH3] + C[N]c1cnco1", "bond_dissociation_enthalpy_kcal_per_mol": 63.2}
{"bond": "C-N", "radicals_formed": "C[N]C + [c]1cnco1", "bond_dissociation_enthalpy_kcal_per_mol": 105.5}
{"bond": "C-H", "radicals_formed": "[CH2]N(C)c1cnco1 + [H]", "bond_dissociation_enthalpy_kcal_per_mol": 93.4}
{"bond": "C-H", "radicals_formed": "CN(C)c1[c]nco1 + [H]", "bond_dissociation_enthalpy_kcal_per_mol": 119.6}
{"bond": "C-H", "radicals_formed": "CN(C)c1cn[c]o1 + [H]", "bond_dissociation_enthalpy_kcal_per_mol": 118.4}

O=C(O)c1cnoc1:

{"bond": "C-O", "radicals_formed": "O=[C]c1cnoc1 + [OH]", "bond_dissociation_enthalpy_kcal_per_mol": 109.7}
{"bond": "C-C", "radicals_formed": "O=[C]O + [c]1cnoc1", "bond_dissociation_enthalpy_kcal_per_mol": 114.0}
{"bond": "O-H", "radicals_formed": "[O]C(=O)c1cnoc1 + [H]", "bond_dissociation_enthalpy_kcal_per_mol": 111.3}
{"bond": "C-H", "radicals_formed": "O=C(O)c1[c]noc1 + [H]", "bond_dissociation_enthalpy_kcal_per_mol": 118.4}
{"bond": "C-H", "radicals_formed": "O=C(O)c1[c]onc1 + [H]", "bond_dissociation_enthalpy_kcal_per_mol": 119.4}